## Reaction enthalpies from bond strengths (calculated, isolated molecules, 298.15 K, bond dissociation enthalpies in kJ/mol, ±2 kJ/mol)

COC(=O)C1CCC(C=O)C1=O + hydrogen bromide, Br -> bromomethane, CBr + O=CC1CCC(C(=O)O)C1=O
Broken: C-O in COC(=O)C1CCC(C=O)C1=O 374.0, Br-H in hydrogen bromide, Br 364.7
Formed: C-Br in bromomethane, CBr 293.5, O-H in O=CC1CCC(C(=O)O)C1=O 462.8
ΔH = 738.7 - 756.3 = -17.6 kJ/mol